Deprotonation enthalpies of CC(C)CNS(=O)(=O)c1cccc(Cl)c1, calculated (isolated molecules, 298.15 K, ±0.6 kcal/mol)

ion formed,atom,deprotonation enthalpy (kcal/mol)
CC(C)C[N-]S(=O)(=O)c1cccc(Cl)c1,N,338.4